Reaction enthalpies from bond strengths, computed (isolated molecules, 298.15 K, bond dissociation enthalpies in kcal/mol, from a machine-learned potential, ±0.6 kcal/mol)

CC(C)(C)c1cc(O)n[nH]1 + Br -> Oc1cc(Br)[nH]n1 + CC(C)C; broken C-C in CC(C)(C)c1cc(O)n[nH]1 107.4, Br-H in Br 87.2; formed C-Br in Oc1cc(Br)[nH]n1 85.8, C-H in CC(C)C 96.8; ΔH 194.6 - 182.6 = 12.0 kcal/mol

O=C(C=CCCO)CC(F)(F)F + CCl -> CC=CC(=O)CC(F)(F)F + OCCCl; broken C-C in O=C(C=CCCO)CC(F)(F)F 102.4, C-Cl in CCl 83.6; formed C-C in CC=CC(=O)CC(F)(F)F 102.7, C-Cl in OCCCl 86.0; ΔH 186.0 - 188.7 = -2.7 kcal/mol